Bond lengths and angles of C[S@@](=O)C1=CCC[C@@H]1B(O)O, computed (gas phase, atoms numbered as in the SMILES, hydrogens last)

bond: length (Å)
C1-S2: 1.799
S2=O3: 1.497
S2-C4: 1.777
C4=C5: 1.335
C5-C6: 1.506
C6-C7: 1.541
C7-C8: 1.547
C8-B9: 1.591
B9-O10: 1.355
B9-O11: 1.365
C8-C4: 1.514

angle: value (degrees)
C1-S2-O3: 106.0
C1-S2-C4: 97.9
O3-S2-C4: 106.5
S2-C4-C5: 124.8
S2-C4-C8: 121.8
C5-C4-C8: 113.4
C4-C5-C6: 110.7
C5-C6-C7: 103.0
C6-C7-C8: 106.1
C7-C8-B9: 116.3
C7-C8-C4: 101.3
B9-C8-C4: 111.7
C8-B9-O10: 122.0
C8-B9-O11: 118.7